Heats of reaction, computed (isolated molecules, 298.15 K, machine-learned potential, ±4 kJ/mol)

{"reaction": "CS(=O)(=O)c1ccc2nc(C(=O)O)[nH]c2c1 + methane, C ⇌ Cc1nc2ccc(S(C)(=O)=O)cc2[nH]1 + formic acid, O=CO", "heat_of_reaction_kj_per_mol": 24.7, "gibbs_energy_of_reaction_kj_per_mol": 12.5, "log10_k": -2.2}
{"reaction": "CS(=O)(=O)c1ccc2nc(C(=O)O)[nH]c2c1 + methanol, CO ⇌ COC(=O)c1nc2ccc(S(C)(=O)=O)cc2[nH]1 + water, O", "heat_of_reaction_kj_per_mol": -15.3, "gibbs_energy_of_reaction_kj_per_mol": -10.8, "log10_k": 1.9}
{"reaction": "CS(=O)(=O)c1ccc2nc(C(=O)O)[nH]c2c1 + nitric acid, O[N+](=O)[O-] ⇌ CS(=O)(=O)c1cc2[nH]c(C(=O)O)nc2cc1[N+](=O)[O-] + water, O", "heat_of_reaction_kj_per_mol": -91.3, "gibbs_energy_of_reaction_kj_per_mol": -84.4, "log10_k": 14.8}
{"reaction": "CS(=O)(=O)c1ccc2nc(C(=O)O)[nH]c2c1 ⇌ CS(=O)(=O)c1ccc2nc[nH]c2c1 + carbon dioxide, O=C=O", "heat_of_reaction_kj_per_mol": -16.8, "gibbs_energy_of_reaction_kj_per_mol": -62.7, "log10_k": 11.0}
{"reaction": "C=Cc1cccc(S(=O)(=O)NCCN)c1 + bromine, BrBr ⇌ NCCNS(=O)(=O)c1cccc(C(Br)CBr)c1", "heat_of_reaction_kj_per_mol": -104.2, "gibbs_energy_of_reaction_kj_per_mol": -53.6, "log10_k": 9.4}
{"reaction": "C=Cc1cccc(S(=O)(=O)NCCN)c1 + 1,3-butadiene, C=CC=C ⇌ NCCNS(=O)(=O)c1cccc(C2CC=CCC2)c1", "heat_of_reaction_kj_per_mol": -158.7, "gibbs_energy_of_reaction_kj_per_mol": -95.1, "log10_k": 16.7}
{"reaction": "C=Cc1cccc(S(=O)(=O)NCCN)c1 + chlorine, ClCl ⇌ C=Cc1cc(S(=O)(=O)NCCN)ccc1Cl + hydrogen chloride, Cl", "heat_of_reaction_kj_per_mol": -119.2, "gibbs_energy_of_reaction_kj_per_mol": -115.7, "log10_k": 20.3}
{"reaction": "C=Cc1cccc(S(=O)(=O)NCCN)c1 + methane, C ⇌ ethylene, C=C + Cc1cccc(S(=O)(=O)NCCN)c1", "heat_of_reaction_kj_per_mol": 27.9, "gibbs_energy_of_reaction_kj_per_mol": 21.6, "log10_k": -3.8}
{"reaction": "CC(=O)c1ncccc1C(C)C + chlorine, ClCl ⇌ CC(=O)c1ncccc1C(C)CCl + hydrogen chloride, Cl", "heat_of_reaction_kj_per_mol": -123.8, "gibbs_energy_of_reaction_kj_per_mol": -119.9, "log10_k": 21.0}
{"reaction": "CC(=O)c1ncccc1C(C)C + nitric acid, O[N+](=O)[O-] ⇌ CC(=O)c1ncc([N+](=O)[O-])cc1C(C)C + water, O", "heat_of_reaction_kj_per_mol": -117.2, "gibbs_energy_of_reaction_kj_per_mol": -111.7, "log10_k": 19.6}
{"reaction": "CC(=O)c1ncccc1C(C)C + methylamine, CN ⇌ CN=C(C)c1ncccc1C(C)C + water, O", "heat_of_reaction_kj_per_mol": -2.7, "gibbs_energy_of_reaction_kj_per_mol": 0.5, "log10_k": -0.1}
{"reaction": "CC(=O)c1ncccc1C(C)C + chlorine, ClCl ⇌ CC(=O)c1ncc(Cl)cc1C(C)C + hydrogen chloride, Cl", "heat_of_reaction_kj_per_mol": -120.5, "gibbs_energy_of_reaction_kj_per_mol": -118.4, "log10_k": 20.7}
{"reaction": "isopropylcyclohexane, CC(C)C1CCCCC1 + chlorine, ClCl ⇌ CC(C)C1(Cl)CCCCC1 + hydrogen chloride, Cl", "heat_of_reaction_kj_per_mol": -142.2, "gibbs_energy_of_reaction_kj_per_mol": -137.9, "log10_k": 24.2}
{"reaction": "isopropylcyclohexane, CC(C)C1CCCCC1 + chlorine, ClCl ⇌ CC(C)C1CCCCC1Cl + hydrogen chloride, Cl", "heat_of_reaction_kj_per_mol": -136.5, "gibbs_energy_of_reaction_kj_per_mol": -132.8, "log10_k": 23.3}
{"reaction": "isopropylcyclohexane, CC(C)C1CCCCC1 + methane, C ⇌ ethane, CC + ethylcyclohexane, CCC1CCCCC1", "heat_of_reaction_kj_per_mol": 12.0, "gibbs_energy_of_reaction_kj_per_mol": 7.3, "log10_k": -1.3}